## Bond lengths and angles of C#CC1=C[C@H]1c1ccc(F)cc1 (calculated, gas phase, atoms numbered as in the SMILES, hydrogens last)

bond: length (Å)
C1#C2: 1.208
C2-C3: 1.396
C3=C4: 1.300
C4-C5: 1.501
C5-C6: 1.490
C6:C7: 1.394
C7:C8: 1.391
C8:C9: 1.382
C9-F10: 1.345
C9:C11: 1.383
C11:C12: 1.389
C5-C3: 1.514
C12:C6: 1.396
C1-H13: 1.062
C4-H14: 1.074
C5-H15: 1.087
C7-H16: 1.082
C8-H17: 1.080
C11-H18: 1.080
C12-H19: 1.082

angle: value (degrees)
C1-C2-C3: 177.5
C2-C3-C4: 152.1
C2-C3-C5: 143.7
C4-C3-C5: 63.9
C3-C4-C5: 65.0
C4-C5-C6: 121.4
C4-C5-C3: 51.1
C6-C5-C3: 120.4
C5-C6-C7: 119.8
C5-C6-C12: 121.6
C7-C6-C12: 118.6
C6-C7-C8: 121.2
C7-C8-C9: 118.4
C8-C9-F10: 119.0